## Calculated deprotonation enthalpies of C#CCCC(C)C(C)=O (gas phase, 298.15 K, machine-learned potential, ±0.5 kcal/mol)

ion formed: atom | deprotonation enthalpy (kcal/mol)
C#CCCC(C)C([CH2-])=O: C | 362.3
C#CCC[C-](C)C(C)=O: C | 365.9
[C-]#CCCC(C)C(C)=O: C | 374.2